Computed vibrations (isolated molecules, harmonic)

NC(N)(O)[C@@]1(C(F)F)CS[C@H](/C=N/O)C1, C7H13F2N3O2S

Harmonic vibrations (cm^-1): 40, 59, 77, 95, 130, 192, 196, 210, 219, 251, 275, 286, 302, 318, 346, 367, 376, 385, 410, 465, 476, 502, 528, 565, 572, 581, 611, 675, 726, 755, 816, 857, 893, 897, 911, 948, 972, 984, 1010, 1047, 1053, 1099, 1115, 1123, 1151, 1161, 1181, 1223, 1256, 1267, 1280, 1291, 1304, 1323, 1370, 1378, 1389, 1407, 1418, 1444, 1483, 1497, 1642, 1662, 1696, 3061, 3090, 3108, 3119, 3131, 3153, 3156, 3497, 3516, 3580, 3615, 3691, 3843
Zero-point energy: 138.8 kcal/mol
Entropy at 298.15 K (vibrations below 60 cm^-1 counted as 60): 514.6 J/(mol K)
Rotational constants (GHz): 0.865, 0.334, 0.303

NC(N)c1nncc2c1COC[C@@H]2C(F)(F)F, C9H11F3N4O

Harmonic vibrations (cm^-1): 41, 50, 53, 80, 115, 166, 186, 203, 214, 254, 289, 307, 317, 326, 350, 370, 428, 455, 484, 522, 531, 538, 586, 620, 661, 668, 730, 785, 792, 840, 866, 900, 922, 929, 947, 981, 1014, 1037, 1042, 1073, 1106, 1142, 1168, 1170, 1181, 1203, 1217, 1247, 1252, 1264, 1282, 1304, 1326, 1344, 1368, 1393, 1400, 1408, 1424, 1430, 1472, 1486, 1509, 1607, 1624, 1665, 1677, 3008, 3021, 3052, 3068, 3114, 3133, 3190, 3482, 3489, 3568, 3569
Zero-point energy: 134.4 kcal/mol
Entropy at 298.15 K (vibrations below 60 cm^-1 counted as 60): 511.5 J/(mol K)
Rotational constants (GHz): 0.938, 0.313, 0.264

N[C@@H](NC(=O)N1CCC[C@@H]2CNC[C@@H]21)c1cnoc1, C12H19N5O2

Harmonic vibrations (cm^-1): 26, 29, 46, 54, 85, 103, 115, 138, 163, 185, 218, 242, 266, 311, 321, 348, 367, 395, 414, 446, 498, 511, 552, 584, 603, 621, 659, 674, 689, 758, 785, 812, 817, 857, 866, 888, 908, 914, 924, 930, 938, 943, 951, 1003, 1011, 1012, 1037, 1053, 1061, 1080, 1102, 1122, 1131, 1144, 1152, 1172, 1184, 1195, 1212, 1232, 1241, 1248, 1268, 1280, 1298, 1314, 1317, 1337, 1348, 1354, 1376, 1387, 1395, 1403, 1408, 1410, 1424, 1447, 1453, 1484, 1490, 1500, 1508, 1527, 1534, 1537, 1643, 1663, 1716, 2975, 2989, 3018, 3034, 3038, 3052, 3062, 3070, 3074, 3086, 3093, 3106, 3117, 3257, 3271, 3487, 3574, 3580, 3607
Zero-point energy: 203.9 kcal/mol
Entropy at 298.15 K (vibrations below 60 cm^-1 counted as 60): 557.5 J/(mol K)
Rotational constants (GHz): 0.970, 0.167, 0.154

N[C@@H](NC(=O)N1CCC[C@@H]2CNC[C@H]21)c1cnoc1, C12H19N5O2

Harmonic vibrations (cm^-1): 22, 36, 46, 73, 85, 88, 108, 151, 171, 201, 209, 233, 261, 322, 340, 360, 364, 367, 394, 403, 476, 481, 527, 560, 591, 606, 627, 649, 690, 746, 770, 801, 840, 867, 885, 895, 899, 902, 913, 921, 932, 942, 955, 991, 1010, 1014, 1049, 1077, 1086, 1103, 1124, 1131, 1138, 1145, 1157, 1163, 1185, 1198, 1202, 1227, 1229, 1252, 1257, 1275, 1284, 1302, 1323, 1326, 1348, 1360, 1364, 1380, 1390, 1397, 1401, 1412, 1430, 1442, 1452, 1481, 1488, 1497, 1507, 1522, 1530, 1532, 1654, 1674, 1727, 2949, 2972, 2992, 3013, 3025, 3035, 3040, 3063, 3074, 3082, 3092, 3127, 3157, 3237, 3289, 3497, 3579, 3585, 3646
Zero-point energy: 203.6 kcal/mol
Entropy at 298.15 K (vibrations below 60 cm^-1 counted as 60): 559.2 J/(mol K)
Rotational constants (GHz): 0.887, 0.168, 0.154

N[C@@H](NC(=O)N1CCC[C@H]2CNC[C@@H]21)c1cnoc1, C12H19N5O2

Harmonic vibrations (cm^-1): 22, 30, 51, 67, 106, 110, 124, 170, 188, 209, 220, 240, 267, 306, 339, 354, 356, 378, 416, 455, 491, 507, 536, 562, 609, 617, 627, 668, 723, 748, 766, 792, 835, 869, 888, 889, 891, 900, 913, 926, 931, 945, 952, 987, 1013, 1016, 1038, 1077, 1085, 1107, 1114, 1128, 1144, 1149, 1162, 1166, 1187, 1197, 1203, 1226, 1260, 1263, 1269, 1272, 1274, 1304, 1323, 1330, 1346, 1363, 1364, 1384, 1387, 1402, 1405, 1421, 1427, 1435, 1458, 1480, 1489, 1496, 1509, 1524, 1528, 1534, 1645, 1651, 1718, 2934, 2984, 2996, 3008, 3015, 3025, 3041, 3071, 3078, 3082, 3094, 3126, 3150, 3255, 3286, 3506, 3579, 3595, 3613
Zero-point energy: 204.0 kcal/mol
Entropy at 298.15 K (vibrations below 60 cm^-1 counted as 60): 550.2 J/(mol K)
Rotational constants (GHz): 0.686, 0.212, 0.187

N[C@@H](NC(=O)N1CCC[C@H]2CNC[C@H]21)c1cnoc1, C12H19N5O2

Harmonic vibrations (cm^-1): 24, 33, 49, 49, 73, 105, 107, 146, 172, 193, 220, 245, 263, 313, 322, 350, 365, 399, 411, 450, 493, 520, 562, 588, 601, 622, 659, 666, 690, 758, 784, 812, 819, 866, 868, 891, 899, 901, 921, 930, 936, 939, 956, 1003, 1011, 1025, 1037, 1052, 1057, 1075, 1103, 1126, 1129, 1144, 1150, 1172, 1187, 1195, 1211, 1230, 1234, 1245, 1276, 1284, 1294, 1311, 1314, 1328, 1344, 1355, 1358, 1377, 1389, 1400, 1408, 1414, 1438, 1448, 1460, 1486, 1489, 1501, 1508, 1525, 1532, 1539, 1647, 1664, 1716, 2983, 2993, 3026, 3034, 3036, 3044, 3061, 3072, 3076, 3086, 3093, 3112, 3137, 3248, 3283, 3484, 3568, 3577, 3603
Zero-point energy: 204.0 kcal/mol
Entropy at 298.15 K (vibrations below 60 cm^-1 counted as 60): 557.7 J/(mol K)
Rotational constants (GHz): 0.972, 0.164, 0.154